Bond dissociation enthalpies, calculated (isolated molecules, 298.15 K, from a machine-learned potential, ±0.6 kcal/mol):

**COc1ccc(C(C)C)cc1-c1ccccc1**

bond,radicals formed,bond dissociation enthalpy (kcal/mol)
C-C,COc1[c]cc(C(C)C)cc1 + phenyl radical ([c]1ccccc1),116.3
C-H,COc1ccc(C(C)C)cc1-c1cc[c]cc1 + hydrogen atom ([H]),112.7
C-H,COc1ccc(C(C)C)cc1-c1[c]cccc1 + hydrogen atom ([H]),112.7
C-H,COc1ccc(C(C)C)cc1-c1c[c]ccc1 + hydrogen atom ([H]),112.4
C-H,COc1c[c]c(C(C)C)cc1-c1ccccc1 + hydrogen atom ([H]),112.2
C-H,COc1[c]cc(C(C)C)cc1-c1ccccc1 + hydrogen atom ([H]),112.0
C-H,COc1ccc(C(C)C)[c]c1-c1ccccc1 + hydrogen atom ([H]),111.9
C-C,COc1cc[c]cc1-c1ccccc1 + isopropyl radical (C[CH]C),101.6
C-H,[CH2]C(C)c1ccc(OC)c(-c2ccccc2)c1 + hydrogen atom ([H]),101.6
C-O,methoxy radical (C[O]) + CC(C)c1cc[c]c(-c2ccccc2)c1,100.0
C-H,[CH2]Oc1ccc(C(C)C)cc1-c1ccccc1 + hydrogen atom ([H]),97.3
C-H,COc1ccc([C](C)C)cc1-c1ccccc1 + hydrogen atom ([H]),87.0
C-C,C[CH]c1ccc(OC)c(-c2ccccc2)c1 + methyl radical ([CH3]),76.5
C-O,methyl radical ([CH3]) + CC(C)c1ccc([O])c(-c2ccccc2)c1,61.4

**COc1ccc(C(C)C)cc1NC(C)=O**

bond,radicals formed,bond dissociation enthalpy (kcal/mol)
C-H,COc1c[c]c(C(C)C)cc1NC(C)=O + hydrogen atom ([H]),113.0
C-H,COc1ccc(C(C)C)[c]c1NC(C)=O + hydrogen atom ([H]),112.6
C-H,COc1[c]cc(C(C)C)cc1NC(C)=O + hydrogen atom ([H]),112.6
C-N,COc1[c]cc(C(C)C)cc1 + CC([NH])=O,111.2
C-O,methoxy radical (C[O]) + CC(=O)Nc1[c]ccc(C(C)C)c1,103.3
C-H,[CH2]C(C)c1ccc(OC)c(NC(C)=O)c1 + hydrogen atom ([H]),101.8
C-C,COc1cc[c]cc1NC(C)=O + isopropyl radical (C[CH]C),101.7
C-H,[CH2]Oc1ccc(C(C)C)cc1NC(C)=O + hydrogen atom ([H]),97.9
N-H,COc1ccc(C(C)C)cc1[N]C(C)=O + hydrogen atom ([H]),97.8
C-H,[CH2]C(=O)Nc1cc(C(C)C)ccc1OC + hydrogen atom ([H]),97.8
C-C,COc1ccc(C(C)C)cc1N[C]=O + methyl radical ([CH3]),87.9
C-H,COc1ccc([C](C)C)cc1NC(C)=O + hydrogen atom ([H]),86.9
C-N,COc1ccc(C(C)C)cc1[NH] + acetyl radical (C[C]=O),82.4
C-C,C[CH]c1ccc(OC)c(NC(C)=O)c1 + methyl radical ([CH3]),76.7
C-O,methyl radical ([CH3]) + CC(=O)Nc1cc(C(C)C)ccc1[O],56.3

**COc1ccc(C)cc1Cc1ccccc1**

bond,radicals formed,bond dissociation enthalpy (kcal/mol)
C-H,COc1ccc(C)cc1Cc1cc[c]cc1 + hydrogen atom ([H]),112.8
C-H,COc1ccc(C)cc1Cc1[c]cccc1 + hydrogen atom ([H]),112.6
C-H,COc1c[c]c(C)cc1Cc1ccccc1 + hydrogen atom ([H]),112.5
C-H,COc1ccc(C)cc1Cc1c[c]ccc1 + hydrogen atom ([H]),112.3
C-H,COc1ccc(C)[c]c1Cc1ccccc1 + hydrogen atom ([H]),112.3
C-H,COc1[c]cc(C)cc1Cc1ccccc1 + hydrogen atom ([H]),112.2
C-C,COc1cc[c]cc1Cc1ccccc1 + methyl radical ([CH3]),103.6
C-O,methoxy radical (C[O]) + Cc1cc[c]c(Cc2ccccc2)c1,102.0
C-H,[CH2]Oc1ccc(C)cc1Cc1ccccc1 + hydrogen atom ([H]),97.5
C-C,COc1[c]cc(C)cc1 + benzyl radical ([CH2]c1ccccc1),90.9
C-C,[CH2]c1cc(C)ccc1OC + phenyl radical ([c]1ccccc1),90.4
C-H,[CH2]c1ccc(OC)c(Cc2ccccc2)c1 + hydrogen atom ([H]),88.9
C-H,COc1ccc(C)cc1[CH]c1ccccc1 + hydrogen atom ([H]),83.3
C-O,methyl radical ([CH3]) + Cc1ccc([O])c(Cc2ccccc2)c1,61.3

**COc1ccc(N)c(N(C)C)c1**

bond,radicals formed,bond dissociation enthalpy (kcal/mol)
C-H,COc1[c]cc(N)c(N(C)C)c1 + hydrogen atom ([H]),113.0
C-H,COc1c[c]c(N)c(N(C)C)c1 + hydrogen atom ([H]),112.8
C-H,COc1[c]c(N(C)C)c(N)cc1 + hydrogen atom ([H]),112.5
C-N,COc1cc[c]c(N(C)C)c1 + amino radical ([NH2]),102.5
C-O,methoxy radical (C[O]) + CN(C)c1c[c]ccc1N,100.7
C-H,[CH2]Oc1ccc(N)c(N(C)C)c1 + hydrogen atom ([H]),97.0
C-N,COc1c[c]c(N)cc1 + C[N]C,95.9
C-H,[CH2]N(C)c1cc(OC)ccc1N + hydrogen atom ([H]),92.2
N-H,COc1ccc([NH])c(N(C)C)c1 + hydrogen atom ([H]),87.7
C-N,C[N]c1cc(OC)ccc1N + methyl radical ([CH3]),62.8
C-O,methyl radical ([CH3]) + CN(C)c1cc([O])ccc1N,56.9